Proton affinities of CC(=O)Nc1ccc(C#N)cn1 (computed, isolated molecules, 298.15 K, ±2 kJ/mol):

ion formed,atom,proton affinity (kJ/mol)
CC(=O)Nc1ccc(C#N)c[nH+]1,N,909.4
CC(=[OH+])Nc1ccc(C#N)cn1,O,889.6
CC(=O)Nc1ccc(C#[NH+])cn1,N,819.7